Calculated electron affinities of radicals (isolated molecules, 298.15 K, from a machine-learned potential, ±2 kJ/mol):

| radical | anion | electron affinity (kJ/mol) |
| --- | --- | --- |
| [NH]Cc1ccnc(Br)n1 | [NH-]Cc1ccnc(Br)n1 | 150 |
| [NH]Cc1ccnc(C(=O)O)n1 | [NH-]Cc1ccnc(C(=O)O)n1 | 165 |
| NCc1ccnc(C([O])=O)n1 | NCc1ccnc(C(=O)[O-])n1 | 354 |